Bonds broken and formed, calculated (isolated molecules, 298.15 K, bond dissociation enthalpies in kJ/mol, ±3 kJ/mol):

CN(C)c1cncnn1 + ClCl -> Cl + CN(C)c1nncnc1Cl; broken H-C in CN(C)c1cncnn1 423.6, Cl-Cl in ClCl 242.0; formed H-Cl in Cl 431.1, C-Cl in CN(C)c1nncnc1Cl 350.4; ΔH 665.6 - 781.5 = -115.9 kJ/mol

CN(C)c1cnnc2c1CCC(CC(=O)O)C2 + ClCl -> CN(C)c1c(Cl)nnc2c1CCC(CC(=O)O)C2 + Cl; broken C-H in CN(C)c1cnnc2c1CCC(CC(=O)O)C2 447.0, Cl-Cl in ClCl 242.0; formed C-Cl in CN(C)c1c(Cl)nnc2c1CCC(CC(=O)O)C2 366.1, H-Cl in Cl 431.1; ΔH 689.0 - 797.2 = -108.2 kJ/mol